Geometry of CC(C)(C)c1ccc2c(c1OC(F)(F)F)SCCCC2, C15H19F3OS (calculated, gas phase, Å, at the energy minimum):

39
CC(C)(C)c1ccc2c(c1OC(F)(F)F)SCCCC2 C15H19F3OS
C 1.192 4.131 0.857
C -0.840 1.679 -0.054
S 1.764 1.993 -0.910
O 1.466 -0.974 -1.172
C 0.323 1.043 -0.517
F 2.356 -1.957 -2.873
C -0.298 3.912 1.077
F 0.319 -1.268 -3.069
H 0.580 -3.289 -1.651
H -0.770 4.888 1.199
C -0.472 -2.687 0.173
H -0.426 -4.530 -0.929
H 1.826 2.144 1.473
H 1.679 -2.568 0.535
H -0.461 3.365 2.009
H -2.594 -3.172 0.377
H 0.902 -4.014 1.181
H -1.177 -3.205 -1.823
H -1.484 -4.332 1.098
C -1.758 -0.503 0.469
C -1.664 -3.270 0.937
C -0.638 -1.174 -0.024
H -0.641 3.567 -1.021
H -1.791 -2.802 1.913
H -2.071 3.384 -0.013
H 1.339 4.769 -0.018
H -2.572 -1.066 0.897
F 1.927 0.134 -3.066
H 1.600 4.670 1.716
C -1.872 0.879 0.418
H 0.689 -2.461 1.996
C 1.505 -1.005 -2.523
C 2.003 2.859 0.669
H -2.779 1.349 0.777
C -1.002 3.174 -0.068
C -0.364 -3.463 -1.145
C 0.782 -2.941 1.021
H 3.068 3.095 0.667
C 0.353 -0.356 -0.586

Rotational constants (GHz): 0.457, 0.261, 0.196